Bond lengths and angles of C[C@@H]1O[C@@H](B(O)O)[C@@H]2CO[C@@H]21, computed (gas phase, atoms numbered as in the SMILES, hydrogens last):

| bond | length (Å) |
| --- | --- |
| C1-C2 | 1.506 |
| C2-O3 | 1.431 |
| O3-C4 | 1.444 |
| C4-B5 | 1.597 |
| B5-O6 | 1.361 |
| B5-O7 | 1.353 |
| C4-C8 | 1.525 |
| C8-C9 | 1.534 |
| C9-O10 | 1.443 |
| O10-C11 | 1.438 |
| C11-C2 | 1.518 |
| C11-C8 | 1.542 |

| angle | value (degrees) |
| --- | --- |
| C1-C2-O3 | 109.2 |
| C1-C2-C11 | 115.3 |
| O3-C2-C11 | 104.8 |
| C2-O3-C4 | 106.5 |
| O3-C4-B5 | 110.1 |
| O3-C4-C8 | 104.5 |
| B5-C4-C8 | 116.7 |
| C4-B5-O6 | 123.7 |
| C4-B5-O7 | 119.0 |
| O6-B5-O7 | 117.3 |
| C4-C8-C9 | 115.5 |
| C4-C8-C11 | 104.3 |
| C9-C8-C11 | 84.4 |
| C8-C9-O10 | 92.0 |